Distorted molecules, calculated positions (Å) and forces (eV/Å, ±0.009). Atoms in the order of the SMILES, hydrogens last

O=CCc1cccc(C(=O)OO)c1:

Energy above the relaxed shape: 11.075 eV

{"atoms": ["O", "C", "C", "C", "C", "C", "C", "C", "C", "O", "O", "O", "C", "H", "H", "H", "H", "H", "H", "H", "H"],
 "positions": [[-1.233, -4.173, 1.047], [-1.036, -3.047, 0.195], [-1.585, -1.814, 0.347], [-0.673, -0.997, 0.622], [0.013, -0.564, 1.785], [0.827, 0.283, 1.86], [1.03, 1.331, 0.972], [0.391, 1.127, -0.327], [0.602, 1.918, -1.665], [0.357, 1.779, -2.634], [1.651, 2.726, -1.279], [1.908, 3.649, -2.358], [-0.625, 0.175, -0.461], [-0.215, -3.37, -0.448], [-2.116, -1.79, -0.643], [-2.539, -1.928, 1.148], [-0.174, -1.106, 2.622], [1.308, 0.562, 3.012], [1.813, 2.075, 1.074], [1.182, 3.235, -3.264], [-0.972, -0.189, -1.421]],
 "forces": [[0.358, 6.15, -4.214], [1.981, -12.866, 5.108], [-13.375, -6.57, -0.317], [7.659, 15.513, -0.993], [-10.9, -12.89, -2.882], [11.706, 14.452, 5.378], [0.195, -0.722, -3.726], [-1.585, 0.496, 0.112], [9.91, 2.767, 30.24], [-9.479, -4.437, -28.508], [0.042, 1.848, -0.483], [-2.163, -1.154, -3.577], [2.589, -4.094, 2.723], [-0.268, 1.017, -0.597], [0.28, 1.198, 0.495], [2.395, 0.229, -1.725], [-0.543, -1.975, 2.332], [-1.143, -1.092, -3.345], [-0.342, -0.039, 0.158], [3.074, 1.426, 3.961], [-0.389, 0.743, -0.138]]}

C=CCC(=N)OC:

Energy above the relaxed shape: 7.529 eV

{"atoms": ["C", "C", "C", "C", "N", "O", "C", "H", "H", "H", "H", "H", "H", "H", "H", "H"],
 "positions": [[1.01, 1.875, -2.1], [0.846, 0.344, -1.579], [1.178, -0.03, -0.343], [-0.12, -0.445, 0.497], [-1.4, 0.028, 0.063], [0.046, -0.917, 1.583], [-1.494, -1.649, 2.242], [1.013, 2.063, -3.024], [1.36, 2.443, -1.424], [0.696, -0.335, -2.365], [1.432, 0.904, 0.256], [1.746, -0.86, -0.085], [-1.313, 0.646, -0.856], [-1.091, -2.034, 3.161], [-2.01, -0.594, 2.706], [-1.999, -1.899, 1.572]],
 "forces": [[-2.43, -12.277, 4.987], [0.696, 8.37, -8.18], [-1.687, 1.113, 7.865], [-6.022, 6.513, -8.396], [4.06, -0.682, -0.33], [-1.268, -5.148, 6.679], [8.406, 10.734, 11.824], [-0.437, 1.392, -7.005], [2.221, 4.345, 4.657], [-0.552, -0.911, -0.827], [0.507, -1.301, -0.447], [1.952, -1.205, -0.397], [0.248, -1.982, 2.331], [0.165, -1.325, -0.65], [1.308, -2.754, -1.667], [-7.165, -4.882, -10.443]]}